# Computed isomers of C15H20N2O2S (gas phase, 298.15 K, machine-learned potential, ±0.9 kcal/mol)

isomer	relative enthalpy (kcal/mol)
C#C[C@H](Oc1cccnn1)[C@@]1(OCC)CCC[C@@H](S)C1	25.2
ON[C@]1(/N=C/c2ccccc2)CCS[C@@H]2OCCC[C@@H]21	0.0